Geometry and vibrations (computed, gas phase, Å, at the energy minimum)

**C=CC/C=C/[C@@H]1C[C@@H]1C(=O)O, C9H12O2**

Vibrational wavenumbers, cm⁻¹: 31, 50, 78, 88, 119, 178, 214, 259, 286, 382, 404, 446, 465, 557, 595, 616, 652, 763, 805, 829, 842, 882, 918, 933, 938, 956, 1004, 1013, 1024, 1052, 1081, 1111, 1129, 1132, 1165, 1175, 1221, 1246, 1300, 1317, 1326, 1329, 1358, 1426, 1451, 1454, 1476, 1495, 1691, 1723, 1803, 3016, 3056, 3133, 3145, 3150, 3156, 3164, 3174, 3211, 3240, 3249, 3772
Zero-point energy: 5.223 eV
Entropy at 298.15 K (vibrations below 60 cm^-1 counted as 60): 446.7 J/(mol K)
Rotational constants (GHz): 2.403, 0.467, 0.428

23
C=CC/C=C/[C@@H]1C[C@@H]1C(=O)O
C -1.23 3.46 0.81
C -0.89 3.36 -0.47
C -0.56 2.09 -1.19
C -0.85 0.84 -0.41
C 0.07 -0.03 -0.02
C -0.25 -1.25 0.75
C 0.75 -1.85 1.69
C 0.42 -2.59 0.43
C 1.44 -2.65 -0.63
O 2.38 -1.91 -0.75
O 1.19 -3.65 -1.50
H -1.28 2.59 1.45
H -1.45 4.42 1.26
H -0.84 4.27 -1.07
H 0.49 2.10 -1.48
H -1.12 2.07 -2.13
H -1.89 0.67 -0.15
H 1.12 0.13 -0.28
H -1.29 -1.35 1.02
H 0.39 -2.26 2.62
H 1.73 -1.39 1.72
H -0.22 -3.46 0.49
H 1.90 -3.61 -2.16

**C=CC/C=C/[C@@H]1C[C@H]1C(=O)O, C9H12O2**

Vibrational wavenumbers, cm⁻¹: 28, 52, 80, 88, 107, 152, 201, 232, 300, 347, 386, 452, 551, 558, 602, 621, 637, 762, 796, 822, 885, 895, 922, 937, 946, 951, 999, 1023, 1035, 1065, 1084, 1092, 1116, 1134, 1155, 1170, 1215, 1235, 1300, 1314, 1327, 1338, 1373, 1394, 1452, 1454, 1477, 1504, 1691, 1723, 1803, 3017, 3055, 3136, 3146, 3148, 3157, 3157, 3163, 3213, 3241, 3254, 3772
Zero-point energy: 5.223 eV
Entropy at 298.15 K (vibrations below 60 cm^-1 counted as 60): 449.3 J/(mol K)
Rotational constants (GHz): 3.612, 0.381, 0.364

23
C=CC/C=C/[C@@H]1C[C@H]1C(=O)O
C 3.62 -0.56 -1.12
C 3.65 -0.23 0.17
C 2.45 0.09 1.01
C 1.18 0.26 0.23
C 0.11 -0.52 0.37
C -1.16 -0.36 -0.37
C -1.58 0.94 -0.95
C -2.28 0.43 0.29
C -3.65 -0.09 0.11
O -4.07 -0.64 -0.88
O -4.41 0.11 1.21
H 4.54 -0.78 -1.66
H 2.69 -0.62 -1.67
H 4.61 -0.19 0.68
H 2.32 -0.70 1.76
H 2.65 1.00 1.57
H 1.16 1.07 -0.49
H 0.15 -1.35 1.07
H -1.53 -1.24 -0.89
H -0.94 1.80 -0.81
H -2.16 0.91 -1.86
H -2.07 0.91 1.23
H -5.28 -0.27 1.00

**C=CC/C=C\[C@@H]1C[C@H]1C(=O)O, C9H12O2**

Vibrational wavenumbers, cm⁻¹: 19, 36, 65, 76, 111, 159, 232, 246, 293, 360, 423, 444, 518, 567, 616, 634, 655, 752, 772, 828, 872, 886, 905, 935, 956, 967, 994, 1002, 1019, 1030, 1079, 1109, 1116, 1134, 1172, 1186, 1222, 1259, 1291, 1297, 1311, 1324, 1353, 1440, 1456, 1464, 1487, 1499, 1689, 1713, 1804, 3041, 3091, 3135, 3141, 3151, 3154, 3163, 3199, 3212, 3236, 3252, 3770
Zero-point energy: 5.228 eV
Entropy at 298.15 K (vibrations below 60 cm^-1 counted as 60): 450.7 J/(mol K)
Rotational constants (GHz): 1.900, 0.477, 0.424

23
C=CC/C=C\[C@@H]1C[C@H]1C(=O)O
C 3.92 -0.75 1.30
C 2.73 -0.55 0.73
C 1.67 0.36 1.28
C 0.44 -0.41 1.67
C -0.76 -0.35 1.08
C -1.14 0.49 -0.06
C -2.54 1.01 -0.16
C -2.10 -0.10 -1.08
C -1.85 0.26 -2.49
O -1.46 1.33 -2.88
O -2.09 -0.77 -3.32
H 4.19 -0.24 2.21
H 4.65 -1.43 0.87
H 2.48 -1.08 -0.18
H 1.42 1.12 0.54
H 2.07 0.88 2.15
H 0.57 -1.10 2.49
H -1.55 -0.98 1.48
H -0.38 1.13 -0.50
H -2.67 1.98 -0.62
H -3.23 0.75 0.62
H -2.47 -1.09 -0.90
H -1.90 -0.45 -4.21

**O/N=C/c1nn[nH]c1C(F)F, C4H4F2N4O**

Vibrational wavenumbers, cm⁻¹: 33, 83, 102, 146, 170, 211, 331, 364, 409, 416, 472, 506, 597, 628, 718, 741, 801, 885, 959, 1003, 1023, 1085, 1103, 1111, 1224, 1239, 1259, 1312, 1372, 1381, 1414, 1448, 1532, 1648, 1686, 3150, 3160, 3654, 3841
Zero-point energy: 2.679 eV
Entropy at 298.15 K (vibrations below 60 cm^-1 counted as 60): 412.3 J/(mol K)
Rotational constants (GHz): 1.384, 0.912, 0.594

15
O/N=C/c1nn[nH]c1C(F)F
O -0.93 2.64 1.91
N -0.69 1.61 1.01
C 0.23 0.83 1.46
C 0.64 -0.30 0.66
N 1.59 -1.17 1.12
N 1.80 -2.09 0.22
N 0.99 -1.83 -0.81
C 0.25 -0.72 -0.59
C -0.75 -0.21 -1.56
F -0.39 -0.60 -2.82
F -1.97 -0.75 -1.32
H -1.64 3.13 1.48
H 0.70 1.00 2.42
H 1.00 -2.41 -1.63
H -0.84 0.87 -1.54

**O/N=C\c1nn[nH]c1C(F)F, C4H4F2N4O**

Vibrational wavenumbers, cm⁻¹: 29, 68, 151, 184, 193, 227, 294, 391, 423, 472, 554, 588, 596, 643, 716, 746, 828, 870, 916, 946, 1018, 1083, 1116, 1122, 1221, 1231, 1277, 1338, 1371, 1375, 1396, 1413, 1503, 1626, 1716, 3191, 3208, 3652, 3840
Zero-point energy: 2.699 eV
Entropy at 298.15 K (vibrations below 60 cm^-1 counted as 60): 403.9 J/(mol K)
Rotational constants (GHz): 1.336, 1.181, 0.680

15
O/N=C\c1nn[nH]c1C(F)F
O -0.98 0.53 -1.94
N -0.19 1.68 -1.89
C 0.44 1.78 -0.78
C 0.46 0.88 0.37
N 1.01 1.38 1.52
N 0.99 0.47 2.44
N 0.43 -0.62 1.91
C 0.08 -0.42 0.62
C -0.49 -1.56 -0.17
F -0.75 -2.58 0.71
F 0.42 -2.02 -1.06
H -1.36 0.58 -2.82
H 1.04 2.67 -0.68
H 0.32 -1.45 2.45
H -1.41 -1.32 -0.69